Relaxed molecules, calculated positions (Å). Atoms in the order of the SMILES, hydrogens last

atom x y z
C1 2.064 -0.384 -3.262
C2 1.398 0.674 -2.801
C3 1.223 1.027 -1.348
C4 2.109 0.248 -0.425
C5 1.746 -0.777 0.347
C6 0.370 -1.355 0.451
C7 -0.386 -0.851 1.690
C8 -0.823 0.576 1.520
C9 -0.021 1.634 1.943
C10 -0.394 2.951 1.703
C11 -1.581 3.230 1.033
C12 -2.397 2.183 0.616
C13 -2.018 0.868 0.859
O14 0.554 -2.770 0.544
C15 -0.486 -3.560 0.190
C16 -1.692 -3.206 -0.260
H17 2.547 -1.083 -2.592
H18 2.131 -0.576 -4.323
H19 0.921 1.345 -3.506
H20 1.433 2.093 -1.221
H21 0.171 0.913 -1.075
H22 3.152 0.546 -0.409
H23 2.483 -1.261 0.979
H24 -0.205 -1.130 -0.451
H25 -1.252 -1.494 1.849
H26 0.271 -0.956 2.555
H27 0.909 1.422 2.456
H28 0.241 3.760 2.036
H29 -1.872 4.254 0.845
H30 -3.326 2.391 0.105
H31 -2.659 0.056 0.538
H32 -0.216 -4.599 0.312
H33 -2.387 -3.989 -0.512
H34 -2.011 -2.184 -0.391

Bonds of each atom but hydrogen, with their lengths:
C1: C2 1.332, H17 1.082, H18 1.080
C2: C1 1.332, C3 1.505, H19 1.084
C3: C2 1.505, C4 1.498, H20 1.094, H21 1.093
C4: C3 1.498, C5 1.334, H22 1.085
C5: C4 1.334, C6 1.496, H23 1.085
C6: C5 1.496, C7 1.536, O14 1.430, H24 1.093
C7: C6 1.536, C8 1.502, H25 1.090, H26 1.091
C8: C7 1.502, C9 1.393, C13 1.396
C9: C8 1.393, C10 1.390, H27 1.083
C10: C9 1.390, C11 1.391, H28 1.081
C11: C10 1.391, C12 1.391, H29 1.081
C12: C11 1.391, C13 1.390, H30 1.080
C13: C8 1.396, C12 1.390, H31 1.083
O14: C6 1.430, C15 1.353
C15: O14 1.353, C16 1.335, H32 1.080
C16: C15 1.335, H33 1.077, H34 1.079

Double bonds: C1=C2, C4=C5, C15=C16
Aromatic bonds: C8:C9, C8:C13, C9:C10, C10:C11, C11:C12, C12:C13

SMILES: C=CC/C=C\[C@H](Cc1ccccc1)OC=C

atom x y z
N1 -3.083 -0.885 2.741
C2 -2.029 -0.627 1.865
C3 -1.020 0.275 2.212
C4 0.059 0.481 1.369
C5 0.172 -0.197 0.154
C6 1.371 0.026 -0.722
C7 1.319 -0.576 -2.122
O8 2.359 0.099 -2.850
C9 2.638 1.291 -2.274
O10 3.473 2.039 -2.682
C11 1.734 1.467 -1.058
Cl12 0.316 2.414 -1.584
C13 -0.836 -1.094 -0.185
C14 -1.922 -1.310 0.655
H15 -3.915 -1.239 2.301
H16 -3.293 -0.131 3.374
H17 -1.083 0.813 3.149
H18 0.824 1.189 1.663
H19 2.261 -0.384 -0.230
H20 1.536 -1.639 -2.149
H21 0.366 -0.374 -2.610
H22 2.229 2.028 -0.275
H23 -0.789 -1.644 -1.115
H24 -2.689 -2.018 0.370

Bonds of each atom but hydrogen, with their lengths:
N1: C2 1.395, H15 1.006, H16 1.007
C2: N1 1.395, C3 1.397, C14 1.394
C3: C2 1.397, C4 1.385, H17 1.082
C4: C3 1.385, C5 1.396, H18 1.083
C5: C4 1.396, C6 1.502, C13 1.391
C6: C5 1.502, C7 1.525, C11 1.524, H19 1.096
C7: C6 1.525, O8 1.438, H20 1.085, H21 1.090
O8: C7 1.438, C9 1.353
C9: O8 1.353, O10 1.193, C11 1.525
O10: C9 1.193
C11: C6 1.524, C9 1.525, Cl12 1.784, H22 1.083
Cl12: C11 1.784
C13: C5 1.391, C14 1.390, H23 1.081
C14: C2 1.394, C13 1.390, H24 1.082

Double bond: C9=O10
Aromatic bonds: C2:C3, C2:C14, C3:C4, C4:C5, C5:C13, C13:C14

SMILES: Nc1ccc([C@H]2COC(=O)[C@H]2Cl)cc1